## Vibrations, computed (gas phase, harmonic)

### CC(C)OB(O)c1ccccc1[Si](C)(C)CC(C)(C)C, C16H29BO2Si

Harmonic vibrations (cm^-1): 15, 42, 46, 60, 72, 87, 103, 111, 113, 123, 152, 168, 196, 202, 211, 228, 231, 241, 243, 250, 270, 286, 291, 299, 312, 327, 336, 363, 374, 398, 399, 411, 426, 447, 459, 488, 498, 518, 625, 643, 663, 677, 687, 690, 715, 749, 767, 773, 777, 782, 813, 834, 850, 861, 909, 937, 940, 942, 949, 957, 959, 963, 985, 1013, 1032, 1035, 1046, 1061, 1075, 1130, 1142, 1144, 1162, 1175, 1185, 1190, 1215, 1272, 1276, 1279, 1286, 1293, 1295, 1313, 1346, 1360, 1391, 1397, 1401, 1406, 1418, 1423, 1426, 1446, 1461, 1464, 1468, 1472, 1480, 1485, 1490, 1490, 1492, 1496, 1502, 1505, 1510, 1513, 1519, 1522, 1603, 1629, 2983, 2987, 3015, 3018, 3024, 3025, 3027, 3040, 3043, 3089, 3091, 3093, 3097, 3097, 3098, 3099, 3100, 3120, 3120, 3122, 3123, 3127, 3131, 3154, 3174, 3187, 3196, 3204, 3886
Zero-point energy: 266.5 kcal/mol
Entropy at 298.15 K (vibrations below 60 cm^-1 counted as 60): 678.1 J/(mol K)
Rotational constants (GHz): 0.320, 0.300, 0.216

### CC(=O)C/C(=N\O)P(C)C, C6H12NO2P

Harmonic vibrations (cm^-1): 37, 51, 71, 125, 157, 166, 180, 191, 205, 247, 277, 309, 332, 393, 401, 448, 487, 528, 616, 688, 736, 788, 831, 833, 887, 904, 916, 936, 971, 993, 1042, 1127, 1189, 1247, 1319, 1333, 1338, 1371, 1394, 1458, 1459, 1464, 1472, 1474, 1475, 1486, 1654, 1779, 3038, 3041, 3042, 3046, 3102, 3114, 3129, 3130, 3137, 3144, 3166, 3843
Zero-point energy: 111.1 kcal/mol
Entropy at 298.15 K (vibrations below 60 cm^-1 counted as 60): 468.2 J/(mol K)
Rotational constants (GHz): 1.816, 0.775, 0.632

### C[Si](C)(C)[C@@H]1O[C@H]1C(F)F, C6H12F2OSi

Harmonic vibrations (cm^-1): 33, 67, 77, 105, 149, 157, 162, 174, 180, 198, 217, 267, 308, 350, 439, 494, 593, 623, 681, 693, 709, 720, 768, 785, 838, 868, 870, 900, 945, 1043, 1104, 1131, 1138, 1193, 1252, 1288, 1292, 1296, 1300, 1360, 1383, 1458, 1461, 1462, 1471, 1471, 1479, 1503, 3029, 3030, 3030, 3081, 3106, 3111, 3112, 3114, 3115, 3117, 3119, 3148
Zero-point energy: 108.0 kcal/mol
Entropy at 298.15 K (vibrations below 60 cm^-1 counted as 60): 477.6 J/(mol K)
Rotational constants (GHz): 2.020, 0.559, 0.519